**Reaction enthalpies from bond strengths, computed (gas phase, 298.15 K, bond dissociation enthalpies in kcal/mol, ±0.5 kcal/mol)**

carboxycyclopropane, O=C(O)C1CC1 + hydrogen fluoride, F -> O=C(O)C1CC1F + hydrogen, [H][H]: ΔH 22.4 kcal/mol
  broken: C-H in carboxycyclopropane, O=C(O)C1CC1 109.7, F-H in hydrogen fluoride, F 136.3
  formed: C-F in O=C(O)C1CC1F 119.5, H-H in hydrogen, [H][H] 104.1

O=C(O)CC1CC1C(=O)O + hydrogen bromide, Br -> O=C(O)CBr + carboxycyclopropane, O=C(O)C1CC1: ΔH 10.8 kcal/mol
  broken: C-C in O=C(O)CC1CC1C(=O)O 95.3, Br-H in hydrogen bromide, Br 87.2
  formed: C-Br in O=C(O)CBr 62.0, C-H in carboxycyclopropane, O=C(O)C1CC1 109.7